Computed vibrations (isolated molecules, harmonic)

O=[N+]([O-])[C@@H]1CCCC[C@H]1S, C6H11NO2S

Frequencies (harmonic, cm-1): 43, 96, 157, 158, 242, 274, 276, 322, 357, 365, 441, 496, 521, 710, 754, 769, 826, 850, 882, 894, 919, 957, 987, 1030, 1070, 1083, 1121, 1142, 1159, 1233, 1248, 1273, 1301, 1319, 1327, 1368, 1374, 1384, 1387, 1393, 1414, 1493, 1494, 1500, 1510, 1609, 2706, 3026, 3032, 3037, 3046, 3089, 3091, 3095, 3100, 3103, 3116
Zero-point energy: 454.4 kJ/mol
Entropy at 298.15 K (vibrations below 60 cm^-1 counted as 60): 407.9 J/(mol K)
Rotational constants (GHz): 1.394, 1.072, 0.689

O=[N+]([O-])[C@@H]1CCCC[C@@H]1c1ccccc1, C12H15NO2

Frequencies (harmonic, cm-1): 28, 36, 76, 91, 152, 194, 224, 265, 289, 309, 344, 390, 410, 466, 488, 521, 576, 628, 630, 710, 742, 746, 774, 784, 845, 853, 858, 888, 918, 926, 932, 958, 988, 1007, 1017, 1024, 1053, 1062, 1084, 1096, 1115, 1134, 1174, 1177, 1204, 1212, 1238, 1274, 1278, 1318, 1331, 1342, 1348, 1358, 1369, 1374, 1393, 1400, 1411, 1412, 1485, 1487, 1491, 1496, 1506, 1534, 1605, 1632, 1654, 3007, 3015, 3034, 3053, 3056, 3083, 3086, 3104, 3116, 3117, 3162, 3184, 3194, 3204, 3211
Zero-point energy: 668.5 kJ/mol
Entropy at 298.15 K (vibrations below 60 cm^-1 counted as 60): 467.2 J/(mol K)
Rotational constants (GHz): 1.107, 0.443, 0.397

O=[N+]([O-])[C@@H]1CCCC[C@H]1c1ccccc1, C12H15NO2

Frequencies (harmonic, cm-1): 30, 43, 63, 87, 134, 174, 230, 252, 288, 314, 336, 373, 409, 464, 489, 520, 550, 628, 630, 710, 722, 750, 771, 800, 838, 856, 866, 888, 918, 927, 954, 980, 987, 1006, 1018, 1028, 1052, 1068, 1078, 1096, 1118, 1149, 1157, 1174, 1202, 1225, 1243, 1264, 1273, 1311, 1321, 1324, 1350, 1364, 1370, 1376, 1382, 1391, 1408, 1414, 1489, 1491, 1494, 1499, 1510, 1534, 1610, 1633, 1654, 3024, 3027, 3032, 3046, 3053, 3085, 3088, 3091, 3094, 3110, 3170, 3177, 3188, 3197, 3209
Zero-point energy: 667.8 kJ/mol
Entropy at 298.15 K (vibrations below 60 cm^-1 counted as 60): 472.3 J/(mol K)
Rotational constants (GHz): 0.956, 0.463, 0.376